# Enthalpies of homolysis, computed (isolated molecules, 298.15 K, ±1.9 kJ/mol)

## CS(=O)CC(F)(F)F

bond	radicals formed	enthalpy of homolysis (kJ/mol)
C-S	[CH3] + O=[S]CC(F)(F)F	227.4
C-S	C[S]=O + [CH2]C(F)(F)F	215.6
C-C	[CH2]S(C)=O + F[C](F)F	399.5
C-F	CS(=O)C[C](F)F + [F]	520.0
C-H	[CH2]S(=O)CC(F)(F)F + [H]	426.8
C-H	CS(=O)[CH]C(F)(F)F + [H]	423.0

## CS(=O)CC(F)F

bond	radicals formed	enthalpy of homolysis (kJ/mol)
C-S	[CH3] + O=[S]CC(F)F	228.1
C-S	C[S]=O + [CH2]C(F)F	224.5
C-C	[CH2]S(C)=O + F[CH]F	389.2
C-F	CS(=O)C[CH]F + [F]	492.7
C-H	[CH2]S(=O)CC(F)F + [H]	425.9
C-H	CS(=O)[CH]C(F)F + [H]	422.1
C-H	CS(=O)C[C](F)F + [H]	422.2

## CS(=O)CC1CCC1

bond	radicals formed	enthalpy of homolysis (kJ/mol)
C-S	[CH3] + O=[S]CC1CCC1	227.3
C-S	C[S]=O + [CH2]C1CCC1	225.1
C-C	[CH2]S(C)=O + [CH]1CCC1	380.7
C-H	[CH2]S(=O)CC1CCC1 + [H]	422.8
C-H	CS(=O)[CH]C1CCC1 + [H]	408.6
C-H	CS(=O)C[C]1CCC1 + [H]	404.5
C-H	CS(=O)CC1[CH]CC1 + [H]	421.5
C-H	CS(=O)CC1C[CH]C1 + [H]	419.4

## CS(=O)CF

bond	radicals formed	enthalpy of homolysis (kJ/mol)
C-S	[CH3] + O=[S]CF	231.6
C-S	C[S]=O + [CH2]F	214.4
C-F	[CH2]S(C)=O + [F]	450.7
C-H	[CH2]S(=O)CF + [H]	426.4
C-H	CS(=O)[CH]F + [H]	418.0